Computed conformers (gas phase, atoms numbered as in the SMILES, hydrogens last, machine-learned potential, ±0.4 kJ/mol):

**O=C(N[C@@H]1CNCc2ccncc21)c1nnsn1**

conformer: shape | relative energy (kJ/mol)
1: O1-C2-N3-C4 -4°; C2-N3-C4-C5 -80°; O1-C2-C14-N15 178° | 0.00
2: O1-C2-N3-C4 6°; C2-N3-C4-C5 -150°; O1-C2-C14-N15 6° | 1.19
3: O1-C2-N3-C4 3°; C2-N3-C4-C5 -79°; O1-C2-C14-N15 179° | 2.03
4: O1-C2-N3-C4 -2°; C2-N3-C4-C5 -81°; O1-C2-C14-N15 179° | 4.91
5: O1-C2-N3-C4 7°; C2-N3-C4-C5 -136°; O1-C2-C14-N15 -179° | 7.91

**O=[N+]([O-])c1nc2ccc(C3CC3)cc2[nH]1**

1: O1-N2-C4-N5 180°; C8-C9-C10-C11 35° | 0.00
2: O1-N2-C4-N5 180°; C8-C9-C10-C11 -145° | 1.05
3: O1-N2-C4-N5 -1°; C8-C9-C10-C11 148° | 3.51

**COC(CC#N)(C[N+](=O)[O-])OC**

1: C1-O2-C3-C4 54°; O2-C3-C4-C5 52°; O2-C3-C7-N8 169°; C3-C7-N8-O9 74°; O2-C3-O11-C12 -53° | 0.00
2: C1-O2-C3-C4 177°; O2-C3-C4-C5 66°; O2-C3-C7-N8 172°; C3-C7-N8-O9 -116°; O2-C3-O11-C12 61° | 8.93
3: C1-O2-C3-C4 177°; O2-C3-C4-C5 -44°; O2-C3-C7-N8 176°; C3-C7-N8-O9 -113°; O2-C3-O11-C12 63° | 14.07
4: C1-O2-C3-C4 -180°; O2-C3-C4-C5 69°; O2-C3-C7-N8 104°; C3-C7-N8-O9 100°; O2-C3-O11-C12 56° | 19.16
5: C1-O2-C3-C4 179°; O2-C3-C4-C5 -46°; O2-C3-C7-N8 62°; C3-C7-N8-O9 92°; O2-C3-O11-C12 -53° | 19.84

**CC(=O)O[C@@H](c1ccccc1)[S@](C)=O**

1: C1-C2-O4-C5 180°; C2-O4-C5-C6 147°; O4-C5-C6-C7 -169°; O4-C5-S12-C13 -71° | 0.00
2: C1-C2-O4-C5 -180°; C2-O4-C5-C6 97°; O4-C5-C6-C7 14°; O4-C5-S12-C13 -70° | 1.46
3: C1-C2-O4-C5 178°; C2-O4-C5-C6 94°; O4-C5-C6-C7 -128°; O4-C5-S12-C13 177° | 1.97
4: C1-C2-O4-C5 -177°; C2-O4-C5-C6 130°; O4-C5-C6-C7 49°; O4-C5-S12-C13 56° | 4.19
5: C1-C2-O4-C5 -179°; C2-O4-C5-C6 -85°; O4-C5-C6-C7 -152°; O4-C5-S12-C13 -111° | 12.61

**CNC1(NN)CCCCC1**

1: C1-N2-C3-N4 -48°; N2-C3-N4-N5 -51°; C3-N4-N5-H16 30°; N2 on C3 equatorial; N4 on C3 axial | 0.00
2: C1-N2-C3-N4 170°; N2-C3-N4-N5 -52°; C3-N4-N5-H16 27°; N2 on C3 equatorial; N4 on C3 axial; hydrogen bond N5-H···N2 2.28 Å | 0.36
3: C1-N2-C3-N4 68°; N2-C3-N4-N5 67°; C3-N4-N5-H16 -73°; N2 on C3 equatorial; N4 on C3 axial | 6.69
4: C1-N2-C3-N4 167°; N2-C3-N4-N5 -61°; C3-N4-N5-H16 71°; N2 on C3 equatorial; N4 on C3 axial | 9.45
5: C1-N2-C3-N4 64°; N2-C3-N4-N5 -81°; C3-N4-N5-H16 -90°; N2 on C3 equatorial; N4 on C3 axial | 15.94